## Conformers (computed, gas phase, atoms numbered as in the SMILES, hydrogens last, ±0.1 kcal/mol)

### CC(=O)Nc1cc(/C=C/C(F)(F)F)nc(Oc2ccno2)n1

conformer	shape	energy above the lowest (kcal/mol)
1	C1-C2-N4-C5 179°; C2-N4-C5-C6 1°; C6-C7-C8-C9 178°; C8-C9-C10-F11 0°; N14-C15-O16-C17 5°	0.00
2	C1-C2-N4-C5 -179°; C2-N4-C5-C6 0°; C6-C7-C8-C9 -180°; C8-C9-C10-F11 0°; N14-C15-O16-C17 173°	1.71
3	C1-C2-N4-C5 177°; C2-N4-C5-C6 2°; C6-C7-C8-C9 -5°; C8-C9-C10-F11 -120°; N14-C15-O16-C17 -2°	1.80
4	C1-C2-N4-C5 -178°; C2-N4-C5-C6 2°; C6-C7-C8-C9 -4°; C8-C9-C10-F11 -1°; N14-C15-O16-C17 1°	1.88
5	C1-C2-N4-C5 177°; C2-N4-C5-C6 -1°; C6-C7-C8-C9 -5°; C8-C9-C10-F11 -1°; N14-C15-O16-C17 172°	3.06

### CC(=O)Nc1cc(/C=C\C(F)(F)F)nc(Oc2ccno2)n1

conformer	shape	energy above the lowest (kcal/mol)
1	C1-C2-N4-C5 -180°; C2-N4-C5-C6 0°; C6-C7-C8-C9 -158°; C8-C9-C10-F11 163°; N14-C15-O16-C17 4°	0.00
2	C1-C2-N4-C5 -178°; C2-N4-C5-C6 1°; C6-C7-C8-C9 139°; C8-C9-C10-F11 -151°; N14-C15-O16-C17 -5°	0.47
3	C1-C2-N4-C5 -178°; C2-N4-C5-C6 -2°; C6-C7-C8-C9 -41°; C8-C9-C10-F11 -156°; N14-C15-O16-C17 -2°	0.54
4	C1-C2-N4-C5 178°; C2-N4-C5-C6 1°; C6-C7-C8-C9 40°; C8-C9-C10-F11 -84°; N14-C15-O16-C17 -173°	0.62
5	C1-C2-N4-C5 -177°; C2-N4-C5-C6 0°; C6-C7-C8-C9 -38°; C8-C9-C10-F11 -157°; N14-C15-O16-C17 -173°	1.80

### N#CCc1cccc(CF)c1

conformer	shape	energy above the lowest (kcal/mol)
1	C2-C3-C4-C5 0°; C7-C8-C9-F10 174°	0.00
2	C2-C3-C4-C5 -84°; C7-C8-C9-F10 -171°	0.74

### COc1ccc(C[SiH2]CF)cc1

conformer	shape	energy above the lowest (kcal/mol)
1	C1-O2-C3-C4 -179°; C5-C6-C7-Si8 -87°; C6-C7-Si8-C9 -57°; C7-Si8-C9-F10 -55°	0.00
2	C1-O2-C3-C4 -1°; C5-C6-C7-Si8 -88°; C6-C7-Si8-C9 -57°; C7-Si8-C9-F10 -55°	0.05
3	C1-O2-C3-C4 -1°; C5-C6-C7-Si8 -88°; C6-C7-Si8-C9 180°; C7-Si8-C9-F10 -57°	1.17
4	C1-O2-C3-C4 0°; C5-C6-C7-Si8 -98°; C6-C7-Si8-C9 53°; C7-Si8-C9-F10 176°	1.23
5	C1-O2-C3-C4 -179°; C5-C6-C7-Si8 -89°; C6-C7-Si8-C9 179°; C7-Si8-C9-F10 179°	1.91

### COC/C=C\CN

conformer	shape	energy above the lowest (kcal/mol)
1	C1-O2-C3-C4 71°; O2-C3-C4-C5 -121°; C4-C5-C6-N7 118°; C5-C6-N7-H17 -55°	0.00
2	C1-O2-C3-C4 175°; O2-C3-C4-C5 133°; C4-C5-C6-N7 -130°; C5-C6-N7-H17 -177°	0.10
3	C1-O2-C3-C4 72°; O2-C3-C4-C5 -117°; C4-C5-C6-N7 -120°; C5-C6-N7-H17 65°	0.20
4	C1-O2-C3-C4 -177°; O2-C3-C4-C5 -124°; C4-C5-C6-N7 -112°; C5-C6-N7-H17 -61°	0.50
5	C1-O2-C3-C4 -68°; O2-C3-C4-C5 -62°; C4-C5-C6-N7 97°; C5-C6-N7-H17 172°	0.56

### COC(=O)[SiH2]CF

conformer	shape	energy above the lowest (kcal/mol)
1	C1-O2-C3-O4 0°; O2-C3-Si5-C6 -179°; C3-Si5-C6-F7 180°	0.00
2	C1-O2-C3-O4 0°; O2-C3-Si5-C6 -136°; C3-Si5-C6-F7 66°	0.17
3	C1-O2-C3-O4 0°; O2-C3-Si5-C6 -39°; C3-Si5-C6-F7 -62°	0.47
4	C1-O2-C3-O4 -180°; O2-C3-Si5-C6 180°; C3-Si5-C6-F7 -179°	6.10
5	C1-O2-C3-O4 -176°; O2-C3-Si5-C6 -93°; C3-Si5-C6-F7 66°	6.75